Distorted molecules, computed positions (Å), displacements from the relaxed shape (Å), forces (meV/Å, ±9) and work on the way back, half of force times distance (meV). Atoms in the order of the SMILES, hydrogens last

COC(N)(CC(F)(F)F)OC

atom x y z dx dy dz Fx Fy Fz work
C1 -0.188 0.425 -2.532 0.008 -0.034 -0.024 -1733 2548 2538 81
O2 0.378 0.801 -1.226 0.009 0.023 0.021 -615 -852 -884 22
C3 0.196 -0.219 -0.258 -0.018 0.002 0.018 -85 464 -801 6
N4 0.613 -1.502 -0.776 -0.027 -0.002 -0.010 830 1131 1060 18
C5 1.123 0.264 0.843 -0.006 0.007 -0.012 -38 213 1534 8
C6 1.000 -0.435 2.200 -0.007 0.007 0.017 1310 -734 -1045 16
F7 1.972 -0.033 3.042 0.013 -0.033 0.025 -336 193 -230 8
F8 -0.151 -0.256 2.774 0.014 -0.023 -0.014 -1064 482 713 18
F9 1.158 -1.777 2.090 -0.008 -0.004 0.000 71 34 -105 0
O10 -1.180 -0.299 0.098 -0.039 0.039 -0.003 1609 -2126 -443 72
C11 -1.792 0.863 0.454 0.009 -0.011 0.017 -1525 1063 -2207 31
H12 -0.106 1.346 -3.097 0.041 -0.021 0.005 -183 -4 -192 4
H13 0.392 -0.300 -2.957 0.016 0.026 0.044 1248 -2070 -1084 41
H14 -1.268 0.153 -2.381 -0.030 0.004 0.026 1050 65 -396 21
H15 0.816 -2.108 0.000 0.010 0.018 -0.009 24 -232 75 2
H16 -0.126 -1.899 -1.287 -0.016 0.007 0.024 -1083 -600 -693 2
H17 2.141 0.133 0.496 -0.014 -0.012 -0.021 83 54 -20 1
H18 0.962 1.334 1.079 0.013 0.018 0.049 40 -535 -468 16
H19 -1.354 1.333 1.257 -0.006 -0.022 -0.047 1034 1075 1970 61
H20 -1.809 1.571 -0.400 -0.005 0.001 0.001 -83 -199 469 0
H21 -2.800 0.592 0.697 0.020 -0.005 0.009 -553 29 208 5

Sum of the work: 433 meV. Energy above the relaxed shape: 423 meV

CC(=O)Nc1ccc(C=O)[nH]1

atom x y z dx dy dz Fx Fy Fz work
C1 -0.345 2.504 -2.439 0.000 0.000 0.000 -438 -750 -127 0
C2 -0.446 1.249 -1.616 0.000 0.000 0.000 -2961 -5087 -871 0
O3 -1.318 0.006 -2.067 -0.201 -0.287 -0.104 4706 6545 2547 1545
N4 0.285 1.249 -0.459 0.000 0.000 0.000 -1372 -862 -1519 0
C5 0.367 0.195 0.444 0.000 0.000 0.000 -42 -311 162 0
C6 1.093 0.135 1.623 0.000 0.000 0.000 23 18 37 0
C7 0.842 -1.137 2.175 0.000 0.000 0.000 32 38 30 0
C8 -0.020 -1.804 1.321 0.000 0.000 0.000 50 385 -223 0
C9 -0.595 -3.123 1.405 0.000 0.000 0.000 -152 -210 -66 0
O10 -1.351 -3.588 0.571 0.000 0.000 0.000 107 66 111 0
N11 -0.297 -0.967 0.266 0.000 0.000 0.000 183 -76 352 0
H12 0.103 3.335 -1.900 0.000 0.000 0.000 16 -82 134 0
H13 -1.343 2.779 -2.770 0.000 0.000 0.000 10 14 -42 0
H14 0.254 2.289 -3.322 0.000 0.000 0.000 -18 -5 -42 0
H15 0.809 2.072 -0.226 0.000 0.000 0.000 37 154 -65 0
H16 1.717 0.915 2.022 0.000 0.000 0.000 19 11 18 0
H17 1.239 -1.535 3.092 0.000 0.000 0.000 19 14 15 0
H18 -0.302 -3.699 2.298 0.000 0.000 0.000 2 -2 -3 0
H19 -0.894 -1.162 -0.523 0.000 0.000 0.000 -220 136 -448 0

Sum of the work: 1545 meV. Energy above the relaxed shape: 2338 meV